## Enthalpies of isomers (computed, isolated molecules, 298.15 K, from a machine-learned potential, ±0.2 kcal/mol)

### C7H7F3

{"isomer": "CC#C[C@H]1C[C@@H]1C(F)(F)F", "delta_h_relative_to_the_lowest_isomer_listed_kcal_per_mol": 0.0}
{"isomer": "CC#C[C@H]1C[C@H]1C(F)(F)F", "delta_h_relative_to_the_lowest_isomer_listed_kcal_per_mol": 2.0}

### C14H16OS

{"isomer": "COc1ccc([C@@H]2C=C[C@@H](SC)C=C2)cc1", "delta_h_relative_to_the_lowest_isomer_listed_kcal_per_mol": 0.0}
{"isomer": "COc1ccc([C@@H]2C=C[C@H](SC)C=C2)cc1", "delta_h_relative_to_the_lowest_isomer_listed_kcal_per_mol": 0.4}